Calculated conformers of CN(/C=C\Cc1ccccc1)CO (isolated molecules, atoms numbered as in the SMILES, hydrogens last, from a machine-learned potential, ±0.4 kJ/mol)

conformer	shape	energy above the lowest (kJ/mol)
1	C1-N2-C3-C4 173°; C3-C4-C5-C6 -40°; C4-C5-C6-C7 -36°; C1-N2-C12-O13 -74°; N2-C12-O13-H28 -66°	0.00
2	C1-N2-C3-C4 -9°; C3-C4-C5-C6 -90°; C4-C5-C6-C7 24°; C1-N2-C12-O13 -66°; N2-C12-O13-H28 -64°	0.86
3	C1-N2-C3-C4 -7°; C3-C4-C5-C6 -94°; C4-C5-C6-C7 -153°; C1-N2-C12-O13 -66°; N2-C12-O13-H28 -64°	0.93
4	C1-N2-C3-C4 160°; C3-C4-C5-C6 81°; C4-C5-C6-C7 160°; C1-N2-C12-O13 -71°; N2-C12-O13-H28 -59°	1.96